# Electron affinities of radicals, calculated (isolated molecules, 298.15 K, ±0.02 eV)

radical	anion	electron affinity (eV)
CC(C)C1CCC[N]C1	CC(C)C1CCC[N-]C1	0.802
[NH]c1csc(Cl)n1	[NH-]c1csc(Cl)n1	1.800
CSN1CC(C2CC2)[CH]C1=O	CSN1CC(C2CC2)[CH-]C1=O	1.864
CS(=O)(=O)[CH]NC(=O)NCCc1ccccc1	CS(=O)(=O)[CH-]NC(=O)NCCc1ccccc1	1.928
CS(=O)(=O)[C]1CCCC(C=O)O1	CS(=O)(=O)[C-]1CCCC(C=O)O1	1.932
C=C[C](OCC=CO)C(=O)O	C=C[C-](OCC=CO)C(=O)O	2.138
[CH2]S(=O)(=O)CNC(=O)NCCc1ccccc1	[CH2-]S(=O)(=O)CNC(=O)NCCc1ccccc1	2.422
[CH2]S(=O)(=O)C1CCCC(C=O)O1	[CH2-]S(=O)(=O)C1CCCC(C=O)O1	2.569
C=CC(OCC=C[O])C(=O)O	C=CC(OCC=C[O-])C(=O)O	2.711
CC(=O)c1cnccc1[S]	CC(=O)c1cnccc1[S-]	2.997
CS(=O)(=O)CNC(=O)[N]CCc1ccccc1	CS(=O)(=O)CNC(=O)[N-]CCc1ccccc1	3.164
CS(=O)(=O)C[N]C(=O)NCCc1ccccc1	CS(=O)(=O)C[N-]C(=O)NCCc1ccccc1	3.381